Reaction energies (computed, gas phase, 298.15 K, from a machine-learned potential, ±0.8 kcal/mol)

reaction	type	heat of reaction (kcal/mol)
CCCNc1cccc(Cl)c1 + chlorine (ClCl) ⇌ CCC(Cl)Nc1cccc(Cl)c1 + hydrogen chloride (Cl)	chlorination of a saturated carbon	-34.4
CCCNc1cccc(Cl)c1 + chlorine (ClCl) ⇌ CCCNc1cc(Cl)cc(Cl)c1 + hydrogen chloride (Cl)	chlorination of the aromatic ring	-29.2
CCCNc1cccc(Cl)c1 + chlorine (ClCl) ⇌ ClCCCNc1cccc(Cl)c1 + hydrogen chloride (Cl)	chlorination of a saturated carbon	-28.9
CCCNc1cccc(Cl)c1 + nitric acid (O[N+](=O)[O-]) ⇌ CCCNc1cc(Cl)ccc1[N+](=O)[O-] + water (O)	nitration of the aromatic ring with nitric acid	-32.5
CCCNc1cccc(F)c1 + chlorine (ClCl) ⇌ Fc1cccc(NCCCCl)c1 + hydrogen chloride (Cl)	chlorination of a saturated carbon	-29.1
CCCNc1cccc(F)c1 + nitric acid (O[N+](=O)[O-]) ⇌ CCCNc1cccc(F)c1[N+](=O)[O-] + water (O)	nitration of the aromatic ring with nitric acid	-25.3
CCCNc1cccc(F)c1 + chlorine (ClCl) ⇌ CCC(Cl)Nc1cccc(F)c1 + hydrogen chloride (Cl)	chlorination of a saturated carbon	-34.4
CCCNc1cccc(F)c1 + nitric acid (O[N+](=O)[O-]) ⇌ CCCNc1cc(F)cc([N+](=O)[O-])c1 + water (O)	nitration of the aromatic ring with nitric acid	-30.2
CCCNc1cccc(NC(C)=O)c1 + nitric acid (O[N+](=O)[O-]) ⇌ CCCNc1ccc([N+](=O)[O-])c(NC(C)=O)c1 + water (O)	nitration of the aromatic ring with nitric acid	-34.5
CCCNc1cccc(NC(C)=O)c1 + chlorine (ClCl) ⇌ CCCNc1cc(Cl)cc(NC(C)=O)c1 + hydrogen chloride (Cl)	chlorination of the aromatic ring	-30.0
CCCNc1cccc(NC(C)=O)c1 + chlorine (ClCl) ⇌ CCCNc1ccc(Cl)c(NC(C)=O)c1 + hydrogen chloride (Cl)	chlorination of the aromatic ring	-30.5
CCCNc1cccc(NC(C)=O)c1 + nitric acid (O[N+](=O)[O-]) ⇌ CCCNc1cc(NC(C)=O)ccc1[N+](=O)[O-] + water (O)	nitration of the aromatic ring with nitric acid	-34.7
CCCNc1cccc(O)c1 + chlorine (ClCl) ⇌ Oc1cccc(NCCCCl)c1 + hydrogen chloride (Cl)	chlorination of a saturated carbon	-29.3
CCCNc1cccc(O)c1 + methane (C) ⇌ propane (CCC) + CNc1cccc(O)c1	exchange of groups with methane	4.4
CCCNc1cccc(O)c1 + chlorine (ClCl) ⇌ CCCNc1cccc(O)c1Cl + hydrogen chloride (Cl)	chlorination of the aromatic ring	-31.7
CCCNc1cccc(O)c1 + methane (C) ⇌ ethane (CC) + CCNc1cccc(O)c1	exchange of groups with methane	2.4
CCCNc1cccc(OC(C)=O)c1 + chlorine (ClCl) ⇌ CC(=O)Oc1cccc(NCC(C)Cl)c1 + hydrogen chloride (Cl)	chlorination of a saturated carbon	-32.1
CCCNc1cccc(OC(C)=O)c1 + water (O) ⇌ acetic acid (CC(=O)O) + CCCNc1cccc(O)c1	hydrolysis of the C(=O)-O bond	-1.9
CCCNc1cccc(OC(C)=O)c1 + nitric acid (O[N+](=O)[O-]) ⇌ CCCNc1cc(OC(C)=O)ccc1[N+](=O)[O-] + water (O)	nitration of the aromatic ring with nitric acid	-33.0
CCCNc1cccc(OC(C)=O)c1 + chlorine (ClCl) ⇌ CCCNc1cc(OC(C)=O)ccc1Cl + hydrogen chloride (Cl)	chlorination of the aromatic ring	-30.4
CCCNc1cccc(OC)c1 + methane (C) ⇌ propane (CCC) + CNc1cccc(OC)c1	exchange of groups with methane	4.0
CCCNc1cccc(OC)c1 + nitric acid (O[N+](=O)[O-]) ⇌ CCCNc1cc(OC)ccc1[N+](=O)[O-] + water (O)	nitration of the aromatic ring with nitric acid	-35.2
CCCNc1cccc(OC)c1 + chlorine (ClCl) ⇌ CCCNc1ccc(Cl)c(OC)c1 + hydrogen chloride (Cl)	chlorination of the aromatic ring	-27.6
CCCNc1cccc(OC)c1 + chlorine (ClCl) ⇌ CCC(Cl)Nc1cccc(OC)c1 + hydrogen chloride (Cl)	chlorination of a saturated carbon	-35.2
CCCNc1cccc([N+](=O)[O-])c1 + methane (C) ⇌ propane (CCC) + CNc1cccc([N+](=O)[O-])c1	exchange of groups with methane	4.6
CCCNc1cccc([N+](=O)[O-])c1 + nitric acid (O[N+](=O)[O-]) ⇌ CCCNc1cc([N+](=O)[O-])ccc1[N+](=O)[O-] + water (O)	nitration of the aromatic ring with nitric acid	-30.4
CCCNc1cccc([N+](=O)[O-])c1 + nitric acid (O[N+](=O)[O-]) ⇌ CCCNc1cc([N+](=O)[O-])cc([N+](=O)[O-])c1 + water (O)	nitration of the aromatic ring with nitric acid	-28.6
CCCNc1cccc([N+](=O)[O-])c1 + chlorine (ClCl) ⇌ CC(Cl)CNc1cccc([N+](=O)[O-])c1 + hydrogen chloride (Cl)	chlorination of a saturated carbon	-32.2
CCCNc1ccccc1 + chlorine (ClCl) ⇌ CCCNc1cccc(Cl)c1 + hydrogen chloride (Cl)	chlorination of the aromatic ring	-30.2
CCCNc1ccccc1 + chlorine (ClCl) ⇌ CC(Cl)CNc1ccccc1 + hydrogen chloride (Cl)	chlorination of a saturated carbon	-32.3
CCCNc1ccccc1 + chlorine (ClCl) ⇌ CCCNc1ccccc1Cl + hydrogen chloride (Cl)	chlorination of the aromatic ring	-31.1
CCCNc1ccccc1 + methane (C) ⇌ propane (CCC) + CNc1ccccc1	exchange of groups with methane	4.4